# Geometry of S/N=C/C=C/CCl, C4H6ClNS, calculated (gas phase, Å, at the energy minimum)

Rotational constants (GHz): 10.365, 0.440, 0.433

13
C4H6ClNS
Cl -3.4178 1.0217 -0.9137
C -1.8807 0.3666 -1.5706
H -1.7440 0.8475 -2.5352
C -0.0184 -0.3068 -0.0732
N 1.7713 -0.9684 1.3224
H -0.5515 1.6966 -0.4332
H -0.2188 -1.3545 -0.2605
H 3.4282 -1.7713 2.6108
H 1.2903 1.0442 1.0311
H -2.0227 -0.7002 -1.7111
S 3.0372 -0.5205 2.3569
C 1.0849 -0.0080 0.8189
C -0.7581 0.6533 -0.6425